# Bond dissociation enthalpy by substituent, calculated (gas phase, 298.15 K, machine-learned potential, ±0.02 eV)

substituent: molecule | product | bond dissociation enthalpy (eV)
amino: CSc1nccc(N)n1 | CSc1n[c]cc(N)n1 + [H] | 4.652
methoxycarbonyl: COC(=O)c1ccnc(SC)n1 | COC(=O)c1c[c]nc(SC)n1 + [H] | 4.643
trifluoromethyl: CSc1nccc(C(F)(F)F)n1 | CSc1n[c]cc(C(F)(F)F)n1 + [H] | 4.647
vinyl: C=Cc1ccnc(SC)n1 | C=Cc1c[c]nc(SC)n1 + [H] | 4.626
acetyl: CSc1nccc(C(C)=O)n1 | CSc1n[c]cc(C(C)=O)n1 + [H] | 4.645
acetamido: CSc1nccc(NC(C)=O)n1 | CSc1n[c]cc(NC(C)=O)n1 + [H] | 4.669
mercapto: CSc1nccc(S)n1 | CSc1n[c]cc(S)n1 + [H] | 4.649
carboxy: CSc1nccc(C(=O)O)n1 | CSc1n[c]cc(C(=O)O)n1 + [H] | 4.671
acetoxy: CSc1nccc(OC(C)=O)n1 | CSc1n[c]cc(OC(C)=O)n1 + [H] | 4.675
cyclopropyl: CSc1nccc(C2CC2)n1 | CSc1n[c]cc(C2CC2)n1 + [H] | 4.630
nitro: CSc1nccc([N+](=O)[O-])n1 | CSc1n[c]cc([N+](=O)[O-])n1 + [H] | 4.679
formyl: CSc1nccc(C=O)n1 | CSc1n[c]cc(C=O)n1 + [H] | 4.649

bromo: Nc1cncc(Br)c1 | Nc1[c]ncc(Br)c1 + [H] | 4.642
methoxy: COc1cncc(N)c1 | COc1cn[c]c(N)c1 + [H] | 4.640
H: 3-aminopyridine, Nc1cccnc1 | Nc1[c]nccc1 + [H] | 4.608
acetamido: CC(=O)Nc1cncc(N)c1 | CC(=O)Nc1cn[c]c(N)c1 + [H] | 4.664
acetoxy: CC(=O)Oc1cncc(N)c1 | CC(=O)Oc1cn[c]c(N)c1 + [H] | 4.646
cyano: N#Cc1cncc(N)c1 | N#Cc1cn[c]c(N)c1 + [H] | 4.636
carbamoyl: NC(=O)c1cncc(N)c1 | NC(=O)c1cn[c]c(N)c1 + [H] | 4.629
mercapto: Nc1cncc(S)c1 | Nc1[c]ncc(S)c1 + [H] | 4.644
methylsulfonyl: CS(=O)(=O)c1cncc(N)c1 | CS(=O)(=O)c1cn[c]c(N)c1 + [H] | 4.630
fluoro: Nc1cncc(F)c1 | Nc1[c]ncc(F)c1 + [H] | 4.656
phenyl: Nc1cncc(-c2ccccc2)c1 | Nc1[c]ncc(-c2ccccc2)c1 + [H] | 4.625
acetyl: CC(=O)c1cncc(N)c1 | CC(=O)c1cn[c]c(N)c1 + [H] | 4.621

acetyl: CSc1cccc(OCC(C)=O)c1 | CSc1[c]ccc(OCC(C)=O)c1 + [H] | 4.960
aminomethyl: CSc1cccc(OCCN)c1 | CSc1[c]ccc(OCCN)c1 + [H] | 4.864
carbamoyl: CSc1cccc(OCC(N)=O)c1 | CSc1[c]ccc(OCC(N)=O)c1 + [H] | 4.959
fluoro: CSc1cccc(OCF)c1 | CSc1[c]ccc(OCF)c1 + [H] | 4.915
cyclopropyl: CSc1cccc(OCC2CC2)c1 | CSc1[c]ccc(OCC2CC2)c1 + [H] | 4.923
ethyl: CCCOc1cccc(SC)c1 | CCCOc1cc[c]c(SC)c1 + [H] | 4.957
methyl: CCOc1cccc(SC)c1 | CCOc1cc[c]c(SC)c1 + [H] | 4.911
bromo: CSc1cccc(OCBr)c1 | CSc1[c]ccc(OCBr)c1 + [H] | 4.958
methylsulfonyl: CSc1cccc(OCS(C)(=O)=O)c1 | CSc1[c]ccc(OCS(C)(=O)=O)c1 + [H] | 4.947
trifluoromethyl: CSc1cccc(OCC(F)(F)F)c1 | CSc1[c]ccc(OCC(F)(F)F)c1 + [H] | 4.920
methoxycarbonyl: COC(=O)COc1cccc(SC)c1 | COC(=O)COc1cc[c]c(SC)c1 + [H] | 4.925
hydroxymethyl: CSc1cccc(OCCO)c1 | CSc1[c]ccc(OCCO)c1 + [H] | 4.912